Calculated isomers (gas phase, 298.15 K)

**C17H16O (±3 kJ/mol)**

{"isomer": "Cc1ccc(C(=C=O)CCc2ccccc2)cc1", "enthalpy_above_the_lowest_of_these_kj_per_mol": 32.0}
{"isomer": "C(=C(/Oc1ccccc1)C1CC1)/c1ccccc1", "enthalpy_above_the_lowest_of_these_kj_per_mol": 124.0}
{"isomer": "CC(=O)/C=C/c1cccc(Cc2ccccc2)c1", "enthalpy_above_the_lowest_of_these_kj_per_mol": 0.0}

**C11H12FNO (±3 kJ/mol)**

{"isomer": "O=C(NCC1CC1)c1cccc(F)c1", "enthalpy_above_the_lowest_of_these_kj_per_mol": 42.7}
{"isomer": "C=C[C@@H](O/C=C\\N)c1ccc(F)cc1", "enthalpy_above_the_lowest_of_these_kj_per_mol": 153.3}
{"isomer": "CC(=O)Nc1cccc(/C=C/CF)c1", "enthalpy_above_the_lowest_of_these_kj_per_mol": 0.0}
{"isomer": "C=CCC(=O)NCc1ccc(F)cc1", "enthalpy_above_the_lowest_of_these_kj_per_mol": 17.4}
{"isomer": "C=C(C)[C@@H](Cc1ccc(F)cc1)N=O", "enthalpy_above_the_lowest_of_these_kj_per_mol": 262.2}

**C9H10FNO (±0.9 kJ/mol)**

{"isomer": "C/N=C(/CO)c1ccc(F)cc1", "enthalpy_above_the_lowest_of_these_kj_per_mol": 0.0}
{"isomer": "C/N=C(\\CO)c1ccc(F)cc1", "enthalpy_above_the_lowest_of_these_kj_per_mol": 20.0}

**C14H20N6OS2 (±1.4 kJ/mol)**

{"isomer": "CC(=O)Nc1cnnnc1/N=C/[C@@]12CCNCS[C@@H]1CCSC2", "enthalpy_above_the_lowest_of_these_kj_per_mol": 0.0}
{"isomer": "CC(=O)Nc1cnnnc1/N=C\\[C@@]12CCNCS[C@@H]1CCSC2", "enthalpy_above_the_lowest_of_these_kj_per_mol": 39.5}
{"isomer": "CC(=O)Nc1cnnnc1/N=C\\[C@@]12CCNCS[C@H]1CCSC2", "enthalpy_above_the_lowest_of_these_kj_per_mol": 5.1}
{"isomer": "CC(=O)Nc1cnnnc1/N=C/[C@@]12CCNCS[C@H]1CCSC2", "enthalpy_above_the_lowest_of_these_kj_per_mol": 2.4}

**C14H17NO3 (±1.2 kJ/mol)**

{"isomer": "C[C@@]1(C=O)CCC[C@@H]1C(=O)Nc1cccc(O)c1", "enthalpy_above_the_lowest_of_these_kj_per_mol": 18.8}
{"isomer": "C[C@@]1(C=O)CCC[C@H]1C(=O)Nc1cccc(O)c1", "enthalpy_above_the_lowest_of_these_kj_per_mol": 0.0}

**C6H5BrO2 (±1.7 kJ/mol)**

{"isomer": "C#CC(=O)CCC(=O)Br", "enthalpy_above_the_lowest_of_these_kj_per_mol": 100.9}
{"isomer": "CC(=O)c1ccc(Br)o1", "enthalpy_above_the_lowest_of_these_kj_per_mol": 0.0}
{"isomer": "C#C[C@@H]1C[C@@H](Br)OC1=O", "enthalpy_above_the_lowest_of_these_kj_per_mol": 76.7}
{"isomer": "C#C/C=C/C(=O)OCBr", "enthalpy_above_the_lowest_of_these_kj_per_mol": 131.6}
{"isomer": "C#C/C(O)=C/C(=O)CBr", "enthalpy_above_the_lowest_of_these_kj_per_mol": 123.8}
{"isomer": "C=C/C=C(\\C=O)C(=O)Br", "enthalpy_above_the_lowest_of_these_kj_per_mol": 43.8}

**C13H17N3OS3 (±1.3 kJ/mol)**

{"isomer": "Cc1nc(C#CCS[C@@H]2SCN[C@H]3COCC[C@H]23)ns1", "enthalpy_above_the_lowest_of_these_kj_per_mol": 0.0}
{"isomer": "Cc1nc(C#CCS[C@@H]2SCN[C@@H]3COCC[C@@H]23)ns1", "enthalpy_above_the_lowest_of_these_kj_per_mol": 8.7}
{"isomer": "Cc1nc(C#CCS[C@@H]2SCN[C@H]3COCC[C@@H]23)ns1", "enthalpy_above_the_lowest_of_these_kj_per_mol": 14.7}
{"isomer": "Cc1nc(C#CCS[C@@H]2SCN[C@@H]3COCC[C@H]23)ns1", "enthalpy_above_the_lowest_of_these_kj_per_mol": 21.6}

**C6H11F2NO (±0.8 kJ/mol)**

{"isomer": "CO[C@@H]1[C@H](F)CNC[C@@H]1F", "enthalpy_above_the_lowest_of_these_kj_per_mol": 5.4}
{"isomer": "COC1[C@@H](F)CNC[C@@H]1F", "enthalpy_above_the_lowest_of_these_kj_per_mol": 0.5}
{"isomer": "CO[C@H]1[C@H](F)CNC[C@@H]1F", "enthalpy_above_the_lowest_of_these_kj_per_mol": 0.0}